**Electron affinities of radicals, computed (gas phase, 298.15 K, ±1.9 kJ/mol)**

radical: anion, electron affinity (kJ/mol)
- [CH2]C(=O)ONCC1CO1: [CH2-]C(=O)ONCC1CO1, 216
- CC(=O)O[N]CC1CO1: CC(=O)O[N-]CC1CO1, 156
- [CH2]C(=O)ONCC=O: [CH2-]C(=O)ONCC=O, 225
- CC(=O)O[N]CC=O: CC(=O)O[N-]CC=O, 176
- [CH2]C(=O)ONCCCO: [CH2-]C(=O)ONCCCO, 230
- CC(=O)O[N]CCCO: CC(=O)O[N-]CCCO, 157
- CC(=O)ONCCC[O]: CC(=O)ONCCC[O-], 235
- [CH2]C(=O)ONCCCl: [CH2-]C(=O)ONCCCl, 217
- CC(=O)O[N]CCCl: CC(=O)O[N-]CCCl, 170
- [CH2]C(=O)ONCCO: [CH2-]C(=O)ONCCO, 232
- CC(=O)O[N]CCO: CC(=O)O[N-]CCO, 169
- CC(=O)ONCC[O]: CC(=O)ONCC[O-], 233
- [CH2]C(=O)ONCCl: [CH2-]C(=O)ONCCl, 210